# Computed conformers (isolated molecules, atoms numbered as in the SMILES, hydrogens last, ±0.4 kJ/mol)

## CN(CN)C(=O)CC(C)(C)C

conformer	shape	relative energy (kJ/mol)
1	C1-N2-C3-N4 95°; N2-C3-N4-H17 63°; C1-N2-C5-O6 -169°; N2-C5-C7-C8 -103°; C5-C7-C8-C9 176°	0.0
2	C1-N2-C3-N4 -98°; N2-C3-N4-H17 57°; C1-N2-C5-O6 171°; N2-C5-C7-C8 -91°; C5-C7-C8-C9 -176°	1.0
3	C1-N2-C3-N4 104°; N2-C3-N4-H17 61°; C1-N2-C5-O6 -176°; N2-C5-C7-C8 171°; C5-C7-C8-C9 64°	1.1
4	C1-N2-C3-N4 -80°; N2-C3-N4-H17 -78°; C1-N2-C5-O6 161°; N2-C5-C7-C8 -174°; C5-C7-C8-C9 179°	2.1
5	C1-N2-C3-N4 82°; N2-C3-N4-H17 -166°; C1-N2-C5-O6 -162°; N2-C5-C7-C8 87°; C5-C7-C8-C9 173°	2.8

## CC[C@H]1CC[C@H]1Oc1ccccc1

conformer	shape	relative energy (kJ/mol)
1	C1-C2-C3-C4 76°; C5-C6-O7-C8 -180°; C6-O7-C8-C9 178°	0.0
2	C1-C2-C3-C4 180°; C5-C6-O7-C8 -166°; C6-O7-C8-C9 167°	3.2
3	C1-C2-C3-C4 77°; C5-C6-O7-C8 -73°; C6-O7-C8-C9 -1°	3.6
4	C1-C2-C3-C4 -173°; C5-C6-O7-C8 -79°; C6-O7-C8-C9 1°	4.1
5	C1-C2-C3-C4 -44°; C5-C6-O7-C8 179°; C6-O7-C8-C9 -178°	6.2

## CC(C)[C@H]1OCCC[C@H]1C=O

conformer	shape	relative energy (kJ/mol)
1	C1-C2-C4-O5 -175°; C8-C9-C10-O11 -8°; C2 on C4 equatorial; C10 on C9 axial	0.0
2	C1-C2-C4-O5 179°; C8-C9-C10-O11 -104°; C2 on C4 equatorial; C10 on C9 axial	7.2
3	C1-C2-C4-O5 -48°; C8-C9-C10-O11 11°; C2 on C4 equatorial; C10 on C9 axial	11.9
4	C1-C2-C4-O5 172°; C8-C9-C10-O11 -6°; C2 on C4 axial; C10 on C9 equatorial	12.4
5	C1-C2-C4-O5 58°; C8-C9-C10-O11 -117°	17.6

## CC(C)[C@H]1OCCC[C@@H]1C=O

conformer	shape	relative energy (kJ/mol)
1	C1-C2-C4-O5 -62°; C8-C9-C10-O11 113°; C2 on C4 equatorial; C10 on C9 equatorial	0.0
2	C1-C2-C4-O5 166°; C8-C9-C10-O11 105°; C2 on C4 equatorial; C10 on C9 equatorial	4.3
3	C1-C2-C4-O5 172°; C8-C9-C10-O11 14°; C2 on C4 axial; C10 on C9 axial	5.9
4	C1-C2-C4-O5 64°; C8-C9-C10-O11 -73°; C2 on C4 equatorial; C10 on C9 equatorial	6.6
5	C1-C2-C4-O5 59°; C8-C9-C10-O11 -105°	15.7